**Computed conformers (gas phase, atoms numbered as in the SMILES, hydrogens last, ±0.1 kcal/mol)**

C=CN[C@@H](C=C)c1ccco1:

| conformer | shape | energy above the lowest (kcal/mol) |
| --- | --- | --- |
| 1 | C1-C2-N3-C4 -14°; C2-N3-C4-C5 169°; N3-C4-C5-C6 129°; N3-C4-C7-C8 132° | 0.00 |
| 2 | C1-C2-N3-C4 -15°; C2-N3-C4-C5 167°; N3-C4-C5-C6 -13°; N3-C4-C7-C8 120° | 0.58 |
| 3 | C1-C2-N3-C4 150°; C2-N3-C4-C5 169°; N3-C4-C5-C6 117°; N3-C4-C7-C8 -12° | 0.69 |
| 4 | C1-C2-N3-C4 14°; C2-N3-C4-C5 67°; N3-C4-C5-C6 -122°; N3-C4-C7-C8 124° | 0.95 |
| 5 | C1-C2-N3-C4 143°; C2-N3-C4-C5 167°; N3-C4-C5-C6 -9°; N3-C4-C7-C8 116° | 1.04 |

C=CN[C@@H](C=C)c1ccncc1:

| conformer | shape | energy above the lowest (kcal/mol) |
| --- | --- | --- |
| 1 | C1-C2-N3-C4 15°; C2-N3-C4-C5 163°; N3-C4-C5-C6 -117°; N3-C4-C7-C8 157° | 0.00 |
| 2 | C1-C2-N3-C4 -8°; C2-N3-C4-C5 170°; N3-C4-C5-C6 121°; N3-C4-C7-C8 -28° | 0.60 |
| 3 | C1-C2-N3-C4 -146°; C2-N3-C4-C5 173°; N3-C4-C5-C6 -121°; N3-C4-C7-C8 150° | 1.40 |
| 4 | C1-C2-N3-C4 -14°; C2-N3-C4-C5 80°; N3-C4-C5-C6 -132°; N3-C4-C7-C8 -48° | 1.48 |